Calculated positions (Å) and forces (meV/Å, ±9), a distorted molecule. Atoms in the order of the SMILES, hydrogens last

C=C[C@@H](O/C=C\Oc1ccccc1)c1cccs1

Energy above the relaxed shape: 2259 meV

atom x y z Fx Fy Fz
C1 -1.354 0.895 4.058 -2531 1994 4452
C2 -1.252 -0.219 3.432 2923 2363 -2366
C3 -0.384 -0.181 2.287 263 -5838 -3473
O4 0.578 -1.438 2.440 -2024 2015 1311
C5 1.592 -1.582 1.614 1507 -519 -1700
C6 2.077 -0.798 0.607 -218 -1043 1005
O7 1.630 0.478 0.321 252 150 -494
C8 1.454 0.767 -1.036 -361 -3533 1106
C9 1.134 -0.249 -1.935 -330 -2132 -973
C10 0.880 0.127 -3.296 -392 -2482 2855
C11 0.871 1.447 -3.578 -702 -129 -4606
C12 1.235 2.403 -2.741 1070 4007 1912
C13 1.521 2.032 -1.440 1043 4244 1779
C14 -1.098 -0.559 0.938 67 5364 1770
C15 -1.375 -1.675 0.342 -1103 -2945 -2044
C16 -2.177 -1.531 -0.884 -40 -1643 1242
C17 -2.556 -0.256 -1.086 158 358 -936
S18 -1.865 0.856 -0.001 857 -1330 1367
H19 -2.071 0.889 4.942 964 379 -1114
H20 -0.826 1.821 3.915 187 -122 -466
H21 -1.716 -1.067 3.606 -2395 -3785 1096
H22 0.198 0.639 2.119 1448 2228 17
H23 2.068 -2.590 1.771 -318 1274 -293
H24 2.904 -1.209 0.030 -158 378 50
H25 1.048 -1.375 -1.593 215 2597 -715
H26 0.537 -0.647 -3.983 287 384 21
H27 0.644 1.729 -4.608 -44 -29 170
H28 1.341 3.521 -3.037 -375 -2246 452
H29 1.821 2.798 -0.636 -516 -1119 -1446
H30 -1.083 -2.649 0.729 62 226 -121
H31 -2.564 -2.429 -1.405 410 934 128
H32 -3.095 0.122 -1.938 -205 1 11